# Enthalpies of isomers (calculated, gas phase, 298.15 K)

## C13H13NO2 (±0.3 kcal/mol)

| isomer | ΔH relative to the lowest isomer listed (kcal/mol) |
| --- | --- |
| CC(=O)C/C=C(/O)Cc1ccc(C#N)cc1 | 4.1 |
| CC(=O)C/C=C(\O)Cc1ccc(C#N)cc1 | 0.0 |

## C14H16O3 (±0.3 kcal/mol)

| isomer | ΔH relative to the lowest isomer listed (kcal/mol) |
| --- | --- |
| C=CO[C@@H](/C=C\C(=O)OC)c1ccc(C)cc1 | 0.6 |
| C=CO[C@@H](/C=C/C(=O)OC)c1ccc(C)cc1 | 0.0 |

## C10H8F3NO4 (±0.8 kcal/mol)

| isomer | ΔH relative to the lowest isomer listed (kcal/mol) |
| --- | --- |
| COC(=O)c1cc(OC(C)=O)cc(C(F)(F)F)n1 | 25.8 |
| O=C(COC(F)(F)F)O/N=C/Oc1ccccc1 | 79.7 |
| O=[N+]([O-])c1ccc(/C=C\OCOC(F)(F)F)cc1 | 111.1 |
| COC(=O)N(C(=O)O)c1ccc(C(F)(F)F)cc1 | 5.7 |
| Cc1cc(OC(F)(F)F)ccc1C(=O)NC(=O)O | 0.0 |
| O=C(C[N+](=O)[O-])[C@@H](O)c1ccc(C(F)(F)F)cc1 | 97.9 |
| O=C(COC(F)(F)F)Cc1ccc([N+](=O)[O-])cc1 | 96.2 |
| CC(=O)ON(C(=O)O)c1ccc(C(F)(F)F)cc1 | 43.0 |

## C8H13ClFN4O2PS (±0.3 kcal/mol)

| isomer | ΔH relative to the lowest isomer listed (kcal/mol) |
| --- | --- |
| CP(C)[C@@]1(F)C[C@H](NO)[C@]1(S)Oc1nc(Cl)n[nH]1 | 1.1 |
| CP(C)[C@@]1(F)C[C@@H](NO)[C@]1(S)Oc1nc(Cl)n[nH]1 | 1.3 |
| CP(C)[C@@]1(F)C[C@@H](NO)[C@@]1(S)Oc1nc(Cl)n[nH]1 | 2.4 |
| CP(C)[C@@]1(F)C[C@H](NO)[C@@]1(S)Oc1nc(Cl)n[nH]1 | 0.0 |

## C3H8NO2PS (±0.4 kcal/mol)

| isomer | ΔH relative to the lowest isomer listed (kcal/mol) |
| --- | --- |
| CP(C)N(S)C(=O)O | 0.0 |
| C[S@@](=O)[P@H]CC(N)=O | 15.4 |

## C12H13NO (±0.2 kcal/mol)

| isomer | ΔH relative to the lowest isomer listed (kcal/mol) |
| --- | --- |
| C=C(/C=C/C(C)=O)c1ccc(N)cc1 | 0.0 |
| C=C(/C=C\C(C)=O)c1ccc(N)cc1 | 4.9 |

## C8H9N3O2S (±0.6 kcal/mol)

| isomer | ΔH relative to the lowest isomer listed (kcal/mol) |
| --- | --- |
| N#CCNS(=O)(=O)c1cccc(N)c1 | 0.0 |
| CC(=O)ONC(=S)Nc1ccncc1 | 14.8 |
| CNC(=S)Nc1ccc([N+](=O)[O-])cc1 | 43.8 |
| N#Cc1cccc(S(=O)(=O)NCN)c1 | 1.2 |
| O=[N+]([O-])NC(=S)NCc1ccccc1 | 57.3 |

## C12H15Br (±0.2 kcal/mol)

| isomer | ΔH relative to the lowest isomer listed (kcal/mol) |
| --- | --- |
| Br[C@H]1CC[C@@H](c2ccccc2)CC1 | 0.0 |
| Br[C@H]1CC[C@H](c2ccccc2)CC1 | 0.0 |